# Geometry, computed (isolated molecules, Å, at the energy minimum)

23
C6H14NOP
C 0.474 -1.197 3.171
C -0.485 -0.339 0.696
H 0.737 2.328 -3.522
H -0.524 -1.454 3.522
H 2.257 0.226 1.389
C -1.243 0.657 -1.557
H 1.194 -1.787 3.737
P 0.619 -1.606 1.386
N -1.901 -0.687 0.439
H -1.622 1.480 -0.940
H 2.392 -0.794 -0.055
C -0.979 -0.529 -0.686
C -0.222 2.113 -3.059
H -0.355 0.684 1.037
H -0.657 -1.427 -1.201
H 3.032 -1.367 1.489
H -0.563 2.996 -2.510
H -0.955 1.883 -3.839
O -0.038 1.017 -2.195
H -2.035 -1.677 0.620
C 2.227 -0.801 1.021
H -2.009 0.417 -2.305
H 0.656 -0.138 3.360
SMILES: COC[C@@H]1N[C@H]1P(C)C

29
C9H17NO2
N -1.088 -0.307 1.124
H 1.319 -1.642 -2.128
C -0.917 0.642 0.036
C 2.686 0.182 -0.570
H 0.918 -0.008 -2.639
H 4.198 1.421 0.261
H -1.365 0.981 -1.995
H -1.351 1.618 0.304
H 1.124 -0.999 0.228
C 1.219 -0.217 -0.538
H -1.137 -1.370 -2.764
H 0.397 0.615 2.273
O 0.466 0.921 -0.128
H -2.753 -1.378 0.415
H -0.918 -1.905 -1.103
H 2.635 2.241 -0.024
H -3.177 0.057 1.375
H -1.247 1.141 2.675
O 3.465 -0.439 -1.260
H -2.523 -1.390 2.158
C -0.756 -1.070 -1.788
C 3.118 1.323 0.307
H 2.791 1.152 1.332
H -2.570 -0.012 -1.200
H -0.680 -0.470 3.163
C -1.499 0.162 -1.286
C -0.631 0.280 2.375
C -2.458 -0.769 1.266
C 0.734 -0.761 -1.870
SMILES: CC(=O)[C@@H]1CCC[C@@H](N(C)C)O1

29
C9H17NO2
H 2.977 -1.052 -0.804
H -1.736 -0.141 2.704
N -2.014 -0.424 0.654
C -0.405 -1.775 -0.654
H -2.182 1.200 -0.717
C -0.644 -0.777 0.464
H -3.690 0.392 -0.254
C 2.301 1.432 0.077
H -0.720 -1.338 -1.603
O 0.142 0.406 0.228
C -2.639 0.231 -0.485
H -1.010 -2.662 -0.471
C -2.210 0.362 1.863
H -1.794 1.373 1.783
H 1.274 -2.794 -1.559
C 1.530 0.134 0.240
H 1.709 -0.377 -1.832
H 1.376 -2.642 0.187
H 1.818 -0.293 1.211
H -0.293 -1.217 1.407
H 0.789 2.905 0.362
H 1.013 2.428 -1.302
H -3.277 0.440 2.067
C 1.547 2.648 -0.377
C 1.080 -2.118 -0.726
C 1.909 -0.847 -0.865
H -2.586 -0.402 -1.367
H 2.241 3.470 -0.519
O 3.494 1.438 0.289
SMILES: CC(=O)[C@@H]1CCC[C@H](N(C)C)O1

25
C12H11NS
H -2.833 4.271 2.012
S -2.669 3.269 2.882
H -1.415 3.721 0.250
C -0.556 -1.909 -2.424
H 2.416 0.150 0.340
H 1.901 1.100 -1.056
H 0.612 -0.262 2.186
C -0.832 1.288 2.518
C -0.024 -0.760 -1.854
C -1.419 2.428 1.970
H -1.136 0.927 3.492
C 1.560 0.410 -0.285
C 0.952 -3.256 -1.123
H -0.485 -4.056 -2.501
H -0.406 0.214 -2.132
N -0.038 2.213 0.015
C -0.070 -3.162 -2.059
C 1.005 -0.846 -0.913
H 1.336 -4.224 -0.835
H 2.284 -2.179 0.172
C 1.484 -2.102 -0.554
H -1.350 -1.829 -3.153
C -0.984 2.842 0.715
C 0.523 1.122 0.543
C 0.145 0.631 1.794
SMILES: Sc1ccc(Cc2ccccc2)nc1

19
C7H10OS
H -0.969 -0.209 -1.902
H 1.570 0.122 -1.547
S -0.089 2.449 -0.859
C -0.045 0.020 0.740
H -1.856 -1.306 -0.838
H 2.384 -0.760 -0.251
H -0.595 2.948 2.180
C 0.230 -1.031 -0.295
H 1.787 -1.626 -1.672
H -0.705 -1.946 -2.016
H -1.298 2.183 -1.370
C -0.220 1.447 0.580
C 1.577 -0.809 -0.981
O -0.408 0.965 2.751
H 0.277 -1.984 0.240
C -0.429 1.948 1.825
C -0.178 -0.196 2.071
C -0.897 -1.128 -1.322
H -0.134 -1.088 2.668
SMILES: CC(C)c1cocc1S